# Calculated proton affinities (isolated molecules, 298.15 K, from a machine-learned potential, ±2 kJ/mol)

## CN(CS)C(=O)CCO

| ion formed | atom | proton affinity (kJ/mol) |
| --- | --- | --- |
| CN(CS)C(=[OH+])CCO | O | 919 |
| CN(C[SH2+])C(=O)CCO | S | 813 |

## CC(=O)c1nnccc1CSC1CCCNC1

| ion formed | atom | proton affinity (kJ/mol) |
| --- | --- | --- |
| CC(=O)c1nnccc1CSC1CCC[NH2+]C1 | N | 978 |
| CC(=O)c1n[nH+]ccc1CSC1CCCNC1 | N | 932 |
| CC(=O)c1[nH+]nccc1CSC1CCCNC1 | N | 924 |
| CC(=[OH+])c1nnccc1CSC1CCCNC1 | O | 879 |
| CC(=O)c1nnccc1C[SH+]C1CCCNC1 | S | 870 |

## C#CC#N

| ion formed | atom | proton affinity (kJ/mol) |
| --- | --- | --- |
| C#CC#[NH+] | N | 748 |

## CCCCCCCN(C)C

| ion formed | atom | proton affinity (kJ/mol) |
| --- | --- | --- |
| CCCCCCC[NH+](C)C | N | 973 |

## COC(=O)Cc1ccc([N+](=O)[O-])cc1

| ion formed | atom | proton affinity (kJ/mol) |
| --- | --- | --- |
| COC(=[OH+])Cc1ccc([N+](=O)[O-])cc1 | O | 822 |
| C[OH+]C(=O)Cc1ccc([N+](=O)[O-])cc1 | O | 739 |

## c1ccc(Oc2cc(-c3ccccc3)[nH]n2)cc1

| ion formed | atom | proton affinity (kJ/mol) |
| --- | --- | --- |
| c1ccc(Oc2cc(-c3ccccc3)[nH][nH+]2)cc1 | N | 942 |
| c1ccc([OH+]c2cc(-c3ccccc3)[nH]n2)cc1 | O | 799 |

## C=CCC(CCSC)N(C)C

| ion formed | atom | proton affinity (kJ/mol) |
| --- | --- | --- |
| C=CCC(CCSC)[NH+](C)C | N | 999 |
| C=CCC(CC[SH+]C)N(C)C | S | 876 |

## NC(=O)CC(N)CF

| ion formed | atom | proton affinity (kJ/mol) |
| --- | --- | --- |
| NC(=O)CC([NH3+])CF | N | 951 |